**Computed bond strengths (gas phase, 298.15 K, from a machine-learned potential, ±1.8 kJ/mol)**

**CCC(Cl)C#N**

bond: radicals formed; bond dissociation enthalpy (kJ/mol)
- C-Cl: CC[CH]C#N + chlorine atom ([Cl]); 300.7
- C-C: ethyl radical ([CH2]C) + N#C[CH]Cl; 341.1
- C-H: CC[C](Cl)C#N + hydrogen atom ([H]); 371.2
- C-C: methyl radical ([CH3]) + [CH2]C(Cl)C#N; 382.4
- C-H: C[CH]C(Cl)C#N + hydrogen atom ([H]); 413.3
- C-H: [CH2]CC(Cl)C#N + hydrogen atom ([H]); 427.1
- C-C: CC[CH]Cl + [C]#N; 473.1

**NCC(CO)CO**

- C-C: [CH2]N + OC[CH]CO; 352.6
- C-N: amino radical ([NH2]) + [CH2]C(CO)CO; 364.7
- C-C: NC[CH]CO + [CH2]O; 365.6
- C-H: NCC([CH]O)CO + hydrogen atom ([H]); 389.5
- C-H: N[CH]C(CO)CO + hydrogen atom ([H]); 391.1
- C-O: [CH2]C(CN)CO + hydroxyl radical ([OH]); 394.2
- C-H: NC[C](CO)CO + hydrogen atom ([H]); 412.3
- N-H: [NH]CC(CO)CO + hydrogen atom ([H]); 419.4
- O-H: NCC(C[O])CO + hydrogen atom ([H]); 436.8

**C#CCC=CCC(=O)O**

- C-C: C#CCC=C[CH2] + O=[C]O; 325.6
- C-H: C#C[CH]C=CCC(=O)O + hydrogen atom ([H]); 330.1
- C-H: C#CCC=C[CH]C(=O)O + hydrogen atom ([H]); 341.8
- C-C: C#C[CH2] + [CH]=CCC(=O)O; 375.6
- C-C: [CH]=CCC#C + [CH2]C(=O)O; 408.2
- C-O: C#CCC=CC[C]=O + hydroxyl radical ([OH]); 456.2
- O-H: C#CCC=CCC([O])=O + hydrogen atom ([H]); 458.1
- C-H: C#CC[C]=CCC(=O)O + hydrogen atom ([H]); 459.6
- C-C: [C]#C + [CH2]C=CCC(=O)O; 460.6
- C-H: C#CCC=[C]CC(=O)O + hydrogen atom ([H]); 461.8
- C-H: [C]#CCC=CCC(=O)O + hydrogen atom ([H]); 558.5